**Enthalpies of homolysis (calculated, gas phase, 298.15 K, some bonds left out, from a machine-learned potential, ±0.02 eV)**

CCOC=CC1CC(Nc2ncsn2)CN1:

bond  radicals formed                     enthalpy of homolysis (eV)
C-C   [CH3] + [CH2]OC=CC1CC(Nc2ncsn2)CN1  3.976
C-O   [CH2]C + [O]C=CC1CC(Nc2ncsn2)CN1    2.810
C-O   CC[O] + [CH]=CC1CC(Nc2ncsn2)CN1     4.411
C-C   [CH]=COCC + [CH]1CC(Nc2ncsn2)CN1    4.170
C-N   CCOC=CC1C[CH]CN1 + [NH]c1ncsn1      3.540
C-N   CCOC=CC1CC([NH])CN1 + [c]1ncsn1     4.759
C-H   [CH2]COC=CC1CC(Nc2ncsn2)CN1 + [H]   4.455
C-H   C[CH]OC=CC1CC(Nc2ncsn2)CN1 + [H]    4.202
C-H   CCO[C]=CC1CC(Nc2ncsn2)CN1 + [H]     4.819
C-H   CCOC=[C]C1CC(Nc2ncsn2)CN1 + [H]     4.827
C-H   CCOC=C[C]1CC(Nc2ncsn2)CN1 + [H]     3.421
C-H   CCOC=CC1[CH]C(Nc2ncsn2)CN1 + [H]    4.281
C-H   CCOC=CC1C[C](Nc2ncsn2)CN1 + [H]     4.108
N-H   CCOC=CC1CC([N]c2ncsn2)CN1 + [H]     4.201
C-H   CCOC=CC1CC(Nc2n[c]sn2)CN1 + [H]     4.870
C-H   CCOC=CC1CC(Nc2ncsn2)[CH]N1 + [H]    3.985

C=CC=CC(=O)c1ccc(Cl)cc1:

bond  radicals formed                   enthalpy of homolysis (eV)
C-C   [CH]=C + [CH]=CC(=O)c1ccc(Cl)cc1  5.085
C-C   [CH]=CC=C + O=[C]c1ccc(Cl)cc1     4.224
C-C   C=CC=C[C]=O + Clc1cc[c]cc1        4.224
C-Cl  C=CC=CC(=O)c1cc[c]cc1 + [Cl]      4.206
C-H   [CH]=CC=CC(=O)c1ccc(Cl)cc1 + [H]  4.863
C-H   C=[C]C=CC(=O)c1ccc(Cl)cc1 + [H]   4.199
C-H   C=C[C]=CC(=O)c1ccc(Cl)cc1 + [H]   4.440
C-H   C=CC=[C]C(=O)c1ccc(Cl)cc1 + [H]   4.750
C-H   C=CC=CC(=O)c1[c]cc(Cl)cc1 + [H]   4.817
C-H   C=CC=CC(=O)c1c[c]c(Cl)cc1 + [H]   4.961

C=CC=C(C(=C)C)C(=O)O:

bond  radicals formed                 enthalpy of homolysis (eV)
C-C   [CH]=C + [CH]=C(C(=C)C)C(=O)O   5.065
C-C   C=CC=[C]C(=O)O + C=[C]C         4.836
C-C   C=[C]C(=CC=C)C(=O)O + [CH3]     3.686
C-C   C=CC=[C]C(=C)C + O=[C]O         4.083
C-O   C=CC=C([C]=O)C(=C)C + [OH]      4.647
C-H   [CH]=CC=C(C(=C)C)C(=O)O + [H]   4.851
C-H   C=[C]C=C(C(=C)C)C(=O)O + [H]    4.214
C-H   C=C[C]=C(C(=C)C)C(=O)O + [H]    4.485
C-H   [CH]=C(C)C(=CC=C)C(=O)O + [H]   4.866
C-H   [CH2]C(=C)C(=CC=C)C(=O)O + [H]  3.872
O-H   C=CC=C(C(=C)C)C([O])=O + [H]    4.715

COCC=NC(=O)CCOC:

bond  radicals formed             enthalpy of homolysis (eV)
C-O   [CH3] + COCCC(=O)N=CC[O]    3.631
C-O   C[O] + [CH2]C=NC(=O)CCOC    3.143
C-C   [CH2]OC + [CH]=NC(=O)CCOC   3.801
C-N   COCC=[N] + COCC[C]=O        3.338
C-C   COCC=N[C]=O + [CH2]COC      3.117
C-C   [CH2]C(=O)N=CCOC + [CH2]OC  3.562
C-O   [CH2]CC(=O)N=CCOC + C[O]    3.781
C-O   COCC=NC(=O)CC[O] + [CH3]    3.672
C-H   [CH2]OCC=NC(=O)CCOC + [H]   4.165
C-H   CO[CH]C=NC(=O)CCOC + [H]    3.456
C-H   COC[C]=NC(=O)CCOC + [H]     4.296
C-H   COC[CH]C(=O)N=CCOC + [H]    4.087
C-H   CO[CH]CC(=O)N=CCOC + [H]    4.135
C-H   [CH2]OCCC(=O)N=CCOC + [H]   4.169

CC(=O)C(=O)Cc1ccc(C#N)cc1:

bond  radicals formed                      enthalpy of homolysis (eV)
C-C   [CH3] + N#Cc1ccc(CC(=O)[C]=O)cc1     3.707
C-C   C[C]=O + N#Cc1ccc(C[C]=O)cc1         3.227
C-C   CC(=O)[C]=O + [CH2]c1ccc(C#N)cc1     3.070
C-C   [CH2]C(=O)C(C)=O + N#Cc1cc[c]cc1     4.163
C-C   CC(=O)C(=O)Cc1cc[c]cc1 + [C]#N       5.801
C-H   [CH2]C(=O)C(=O)Cc1ccc(C#N)cc1 + [H]  4.124
C-H   CC(=O)C(=O)[CH]c1ccc(C#N)cc1 + [H]   3.591
C-H   CC(=O)C(=O)Cc1[c]cc(C#N)cc1 + [H]    4.935
C-H   CC(=O)C(=O)Cc1c[c]c(C#N)cc1 + [H]    4.967

O=C(O)CC(O)CCCl:

bond  radicals formed             enthalpy of homolysis (eV)
C-O   O=[C]CC(O)CCCl + [OH]       4.768
C-C   O=[C]O + [CH2]C(O)CCCl      4.122
C-C   [CH2]C(=O)O + O[CH]CCCl     3.678
C-O   O=C(O)C[CH]CCCl + [OH]      4.282
C-C   O=C(O)C[CH]O + [CH2]CCl     3.760
C-C   [CH2]C(O)CC(=O)O + [CH2]Cl  3.898
C-Cl  [CH2]CC(O)CC(=O)O + [Cl]    3.687
O-H   [O]C(=O)CC(O)CCCl + [H]     4.809
C-H   O=C(O)[CH]C(O)CCCl + [H]    4.230
C-H   O=C(O)C[C](O)CCCl + [H]     4.053
O-H   [O]C(CCCl)CC(=O)O + [H]     4.723
C-H   O=C(O)CC(O)[CH]CCl + [H]    4.351
C-H   O=C(O)CC(O)C[CH]Cl + [H]    4.264